Computed bond dissociation enthalpy by substituent (gas phase, 298.15 K, ±2 kJ/mol)

substituent: molecule | product | bond dissociation enthalpy (kJ/mol)
- mercapto: CP(C)CC(=O)C(=O)CS | CP(C)CC(=O)[C]=O + [CH2]S | 322.1
- nitro: CP(C)CC(=O)C(=O)C[N+](=O)[O-] | CP(C)CC(=O)[C]=O + [CH2][N+](=O)[O-] | 335.4
- trifluoromethoxy: CP(C)CC(=O)C(=O)COC(F)(F)F | CP(C)CC(=O)[C]=O + [CH2]OC(F)(F)F | 336.9
- cyclopropyl: CP(C)CC(=O)C(=O)CC1CC1 | CP(C)CC(=O)[C]=O + [CH2]C1CC1 | 342.1
- chloromethyl: CP(C)CC(=O)C(=O)CCCl | CP(C)CC(=O)[C]=O + [CH2]CCl | 345.5
- H: CC(=O)C(=O)CP(C)C | [CH3] + CP(C)CC(=O)[C]=O | 355.1

- ethynyl: C#CC(NC(=O)c1ccccc1)C(C)=O | C#CC([N]C(=O)c1ccccc1)C(C)=O + [H] | 451.5
- cyano: CC(=O)C(C#N)NC(=O)c1ccccc1 | CC(=O)C(C#N)[N]C(=O)c1ccccc1 + [H] | 451.8
- isopropyl: CC(=O)C(NC(=O)c1ccccc1)C(C)C | CC(=O)C([N]C(=O)c1ccccc1)C(C)C + [H] | 452.3
- dimethylamino: CC(=O)C(NC(=O)c1ccccc1)N(C)C | CC(=O)C([N]C(=O)c1ccccc1)N(C)C + [H] | 453.1
- trifluoromethyl: CC(=O)C(NC(=O)c1ccccc1)C(F)(F)F | CC(=O)C([N]C(=O)c1ccccc1)C(F)(F)F + [H] | 453.9
- hydroxymethyl: CC(=O)C(CO)NC(=O)c1ccccc1 | CC(=O)C(CO)[N]C(=O)c1ccccc1 + [H] | 454.3
- hydroxy: CC(=O)C(O)NC(=O)c1ccccc1 | CC(=O)C(O)[N]C(=O)c1ccccc1 + [H] | 454.7
- acetyl: CC(=O)C(NC(=O)c1ccccc1)C(C)=O | CC(=O)C([N]C(=O)c1ccccc1)C(C)=O + [H] | 456.9
- aminomethyl: CC(=O)C(CN)NC(=O)c1ccccc1 | CC(=O)C(CN)[N]C(=O)c1ccccc1 + [H] | 456.9
- bromo: CC(=O)C(Br)NC(=O)c1ccccc1 | CC(=O)C(Br)[N]C(=O)c1ccccc1 + [H] | 457.6
- amino: CC(=O)C(N)NC(=O)c1ccccc1 | CC(=O)C(N)[N]C(=O)c1ccccc1 + [H] | 459.0
- carbamoyl: CC(=O)C(NC(=O)c1ccccc1)C(N)=O | CC(=O)C([N]C(=O)c1ccccc1)C(N)=O + [H] | 463.1